Reaction enthalpies from bond strengths, calculated (gas phase, 298.15 K, bond dissociation enthalpies in kcal/mol, ±0.6 kcal/mol):

CC(=O)Oc1ccc2ccc(C3CC3)cc2n1 + CCl → Cc1ccc2ccc(C3CC3)cc2n1 + CC(=O)OCl; broken C-O in CC(=O)Oc1ccc2ccc(C3CC3)cc2n1 97.8, C-Cl in CCl 83.6; formed C-C in Cc1ccc2ccc(C3CC3)cc2n1 98.9, O-Cl in CC(=O)OCl 47.0; ΔH 181.4 - 145.9 = 35.5 kcal/mol

CC(=O)Oc1ccc2ccc(CN)nc2c1 + O → CC(=O)OO + NCc1ccc2ccccc2n1; broken O-C in CC(=O)Oc1ccc2ccc(CN)nc2c1 100.1, O-H in O 118.6; formed O-O in CC(=O)OO 45.8, C-H in NCc1ccc2ccccc2n1 112.7; ΔH 218.7 - 158.5 = 60.2 kcal/mol

CC(=O)Oc1ccc2ccc(CO)cc2n1 + Br → CC(=O)Oc1ccc2ccc(Br)cc2n1 + CO; broken C-C in CC(=O)Oc1ccc2ccc(CO)cc2n1 99.8, Br-H in Br 87.2; formed C-Br in CC(=O)Oc1ccc2ccc(Br)cc2n1 81.9, C-H in CO 96.0; ΔH 187.0 - 177.9 = 9.1 kcal/mol

CC(=O)Oc1ccc2ccc(O)cc2n1 + CCl → CO + CC(=O)Oc1ccc2ccc(Cl)cc2n1; broken O-C in CC(=O)Oc1ccc2ccc(O)cc2n1 112.5, C-Cl in CCl 83.6; formed O-C in CO 91.8, C-Cl in CC(=O)Oc1ccc2ccc(Cl)cc2n1 96.8; ΔH 196.1 - 188.6 = 7.5 kcal/mol